Computed electron affinities of radicals (isolated molecules, 298.15 K, ±1.8 kJ/mol):

radical,anion,electron affinity (kJ/mol)
[CH2]S(=O)(=O)OCC,[CH2-]S(=O)(=O)OCC,230.5
CC(C)(CO)C([O])=O,CC(C)(CO)C(=O)[O-],374.9
CSC1=N[N]C=N1,CSc1nc[n-]n1,298.4
CC=C[CH]C(=O)O,CC=C[CH-]C(=O)O,160.5
CC=CCC([O])=O,CC=CCC(=O)[O-],330.4
COC(=O)[C](C)CN,COC(=O)[C-](C)CN,151.6
COC(=O)C(C)C[NH],COC(=O)C(C)C[NH-],104.6